Relaxed molecules, calculated positions (Å). Atoms in the order of the SMILES, hydrogens last

CC(=O)C/C=N/C(=O)Cc1ccco1

Double bonds: C2=O3, C5=N6, C7=O8
Aromatic bonds: C10:C11, C10:O14, C11:C12, C12:C13, C13:O14

Angles: C1–C2–O3 123°, C1–C2–C4 116°, O3–C2–C4 121°, C2–C4–C5 107°, C4–C5–N6 121°, C5–N6–C7 118°, N6–C7–O8 123°, N6–C7–C9 114°, O8–C7–C9 123°, C7–C9–C10 113°, C9–C10–C11 134°, C9–C10–O14 116°, C11–C10–O14 110°, C10–C11–C12 106°, C11–C12–C13 106°, C12–C13–O14 110°, C10–O14–C13 107°

25
CC(=O)C/C=N/C(=O)Cc1ccco1
C 1.693 -1.264 1.283
C 0.331 -1.831 1.564
O -0.037 -2.910 1.162
C -0.612 -0.930 2.361
C -1.379 -0.104 1.378
N -1.052 1.098 1.131
C -1.807 1.800 0.171
O -2.956 2.121 0.346
C -1.011 2.200 -1.059
C -0.114 1.121 -1.542
C 1.213 1.049 -1.812
C 1.467 -0.297 -2.237
C 0.277 -0.939 -2.182
O -0.703 -0.088 -1.764
H 2.236 -1.911 0.602
H 1.591 -0.265 0.857
H 2.239 -1.164 2.222
H -0.055 -0.271 3.022
H -1.291 -1.569 2.923
H -2.188 -0.600 0.838
H -1.731 2.504 -1.819
H -0.404 3.066 -0.797
H 1.922 1.854 -1.723
H 2.407 -0.726 -2.534
H -0.034 -1.945 -2.390

O=[N+]([O-])c1ccc([C@@H](O)[C@@H](O)CCCl)cc1

Double bond: O1=N2
Aromatic bonds: C4:C5, C4:C16, C5:C6, C6:C7, C7:C15, C15:C16

Angles: O1–N2–O3 125°, O1–N2–C4 118°, O3–N2–C4 118°, N2–C4–C5 119°, N2–C4–C16 119°, C5–C4–C16 122°, C4–C5–C6 118°, C5–C6–C7 121°, C6–C7–C8 119°, C6–C7–C15 119°, C8–C7–C15 121°, C7–C8–O9 110°, C7–C8–C10 112°, O9–C8–C10 110°, C8–C10–O11 104°, C8–C10–C12 113°, O11–C10–C12 112°, C10–C12–C13 114°, C12–C13–Cl14 113°, C7–C15–C16 121°, C4–C16–C15 119°

28
O=[N+]([O-])c1ccc([C@@H](O)[C@@H](O)CCCl)cc1
O 4.664 -1.153 1.830
N 4.291 -1.136 0.666
O 4.891 -1.649 -0.266
C 3.026 -0.453 0.368
C 2.320 0.132 1.409
C 1.126 0.773 1.116
C 0.643 0.823 -0.192
C -0.675 1.493 -0.463
O -0.854 1.639 -1.855
C -1.854 0.719 0.135
O -2.975 1.545 -0.154
C -1.998 -0.682 -0.449
C -2.835 -1.624 0.388
Cl -4.544 -1.086 0.550
C 1.379 0.233 -1.217
C 2.580 -0.410 -0.943
H 2.711 0.085 2.413
H 0.572 1.249 1.914
H -0.675 2.476 0.020
H -1.752 1.965 -1.969
H -1.705 0.650 1.219
H -3.774 1.058 0.066
H -1.006 -1.137 -0.521
H -2.395 -0.610 -1.462
H -2.454 -1.701 1.403
H -2.882 -2.614 -0.054
H 1.008 0.287 -2.229
H 3.167 -0.872 -1.721

C=C(C)CO/C=C/SC

Double bonds: C1=C2, C6=C7

Angles: C1–C2–C3 123°, C1–C2–C4 120°, C3–C2–C4 116°, C2–C4–O5 108°, C4–O5–C6 116°, O5–C6–C7 127°, C6–C7–S8 119°, C7–S8–C9 100°

21
C=C(C)CO/C=C/SC
C -1.640 0.087 -3.052
C -1.313 0.658 -1.894
C -1.778 2.022 -1.487
C -0.409 -0.047 -0.931
O -1.065 -0.112 0.332
C -0.365 -0.675 1.338
C 0.859 -1.217 1.276
S 1.523 -2.006 2.695
C 2.924 -0.919 3.035
H -2.259 0.599 -3.775
H -1.293 -0.906 -3.306
H -0.927 2.686 -1.322
H -2.329 1.970 -0.550
H -2.418 2.461 -2.249
H 0.529 0.507 -0.809
H -0.177 -1.056 -1.278
H -0.926 -0.665 2.262
H 1.436 -1.248 0.363
H 3.604 -0.893 2.188
H 3.444 -1.332 3.896
H 2.579 0.086 3.268

CC/C=C/[C@@H]1C[C@H]1Cl

Double bond: C3=C4

Angles: C1–C2–C3 112°, C2–C3–C4 124°, C3–C4–C5 125°, C4–C5–C6 122°, C4–C5–C7 119°, C6–C5–C7 60°, C5–C6–C7 60°, C5–C7–C6 60°, C5–C7–Cl8 119°, C6–C7–Cl8 119°

19
CC/C=C/[C@@H]1C[C@H]1Cl
C 1.872 -1.839 1.301
C 1.433 -1.670 -0.153
C 0.716 -0.376 -0.374
C -0.546 -0.275 -0.796
C -1.290 0.992 -0.978
C -0.860 2.275 -0.311
C -2.071 1.548 0.177
Cl -3.655 2.243 -0.110
H 1.007 -1.848 1.964
H 2.520 -1.019 1.608
H 2.419 -2.770 1.439
H 2.315 -1.709 -0.797
H 0.787 -2.499 -0.447
H 1.275 0.529 -0.157
H -1.097 -1.184 -1.022
H -1.781 1.116 -1.935
H -1.029 3.190 -0.858
H 0.009 2.266 0.327
H -2.020 1.029 1.121